Computed heats of reaction (gas phase, 298.15 K, from a machine-learned potential, ±3 kJ/mol):

reaction: type, ΔH (kJ/mol)
- CCOC1CCC1C#N + chlorine (ClCl) = CC(Cl)OC1CCC1C#N + hydrogen chloride (Cl): chlorination of a saturated carbon, -140
- CCOC1CCC1C#N + methane (C) = hydrogen cyanide (C#N) + CCOC1CCC1C: exchange of groups with methane, 42
- O=C(NCF)c1cccc(C(F)(F)F)c1 + nitric acid (O[N+](=O)[O-]) = O=C(NCF)c1cc([N+](=O)[O-])cc(C(F)(F)F)c1 + water (O): nitration of the aromatic ring with nitric acid, -114
- O=C(NCF)c1cccc(C(F)(F)F)c1 + water (O) = NCF + O=C(O)c1cccc(C(F)(F)F)c1: hydrolysis of the C(=O)-N bond, 0
- NC1C=CCCC1 + hydrogen chloride (Cl) = NC1CCCC(Cl)C1: addition of hydrogen chloride to the C=C bond, -72
- NC1C=CCCC1 + water (O) = NC1CCCCC1O: addition of water to the C=C bond, -59
- O=P(O)(O)c1ccc(Br)cc1 + hydrogen chloride (Cl) = O=P(O)(O)c1ccc(Cl)cc1 + hydrogen bromide (Br): exchange of bromine for chlorine, 4
- O=P(O)(O)c1ccc(Br)cc1 + nitric acid (O[N+](=O)[O-]) = O=[N+]([O-])c1cc(P(=O)(O)O)ccc1Br + water (O): nitration of the aromatic ring with nitric acid, -93
- COc1cc2cccc(Br)c2[nH]1 + chlorine (ClCl) = COc1cc2cc(Cl)cc(Br)c2[nH]1 + hydrogen chloride (Cl): chlorination of the aromatic ring, -121
- COc1cc2cccc(Br)c2[nH]1 + nitric acid (O[N+](=O)[O-]) = COc1cc2cc([N+](=O)[O-])cc(Br)c2[nH]1 + water (O): nitration of the aromatic ring with nitric acid, -132
- CC1CCCC(C(C)C)C1 + methane (C) = CC1CCCC(C)C1 + propane (CCC): exchange of groups with methane, 10
- CC1CCCC(C(C)C)C1 + chlorine (ClCl) = CC1CC(Cl)CC(C(C)C)C1 + hydrogen chloride (Cl): chlorination of a saturated carbon, -137